Computed forces (±0.009 eV/Å), one bond to hydrogen stretched or pressed. Atoms in the order of the SMILES, hydrogens last

molecule,bond,relaxed length (Å),length (Å),"force on H, away from its neighbour (eV/Å)",energy above the relaxed shape (eV)
NC[C@@H]1C[C@H]1O,C5–H14,1.083,1.191,-2.649,0.158